Effects of one substituent, computed (isolated molecules, 298.15 K, ±3 kJ/mol):

Bond dissociation enthalpy:

substituent: molecule, product, bond dissociation enthalpy (kJ/mol)
methoxycarbonyl: COC(=O)c1cccc(C(=O)CC(N)=O)c1, COC(=O)c1[c]ccc(C(=O)CC(N)=O)c1 + [H], 478.0
cyclopropyl: NC(=O)CC(=O)c1cccc(C2CC2)c1, NC(=O)CC(=O)c1cc[c]c(C2CC2)c1 + [H], 472.1
aminomethyl: NCc1cccc(C(=O)CC(N)=O)c1, NCc1[c]ccc(C(=O)CC(N)=O)c1 + [H], 471.5
methylthio: CSc1cccc(C(=O)CC(N)=O)c1, CSc1[c]ccc(C(=O)CC(N)=O)c1 + [H], 474.3
chloro: NC(=O)CC(=O)c1cccc(Cl)c1, NC(=O)CC(=O)c1cc[c]c(Cl)c1 + [H], 479.5

Imine formation with methylamine with CN:

nitro: CC(=O)NCC(=O)C[N+](=O)[O-], CN=C(CNC(C)=O)C[N+](=O)[O-] + O, -12.7
acetamido: CC(=O)NCC(=O)CNC(C)=O, CN=C(CNC(C)=O)CNC(C)=O + O, -5.2
cyano: CC(=O)NCC(=O)CC#N, CN=C(CC#N)CNC(C)=O + O, -8.9
phenyl: CC(=O)NCC(=O)Cc1ccccc1, CN=C(CNC(C)=O)Cc1ccccc1 + O, -5.0
ethyl: CCCC(=O)CNC(C)=O, CCCC(CNC(C)=O)=NC + O, -2.4

Loss of hydrogen from the alcohol:

substituent: molecule, product, reaction enthalpy (kJ/mol)
acetyl: CC(=O)CC(O)CC(C)(C)C, CC(=O)CC(=O)CC(C)(C)C + [H][H], 66.0
ethyl: CCCC(O)CC(C)(C)C, CCCC(=O)CC(C)(C)C + [H][H], 49.7
formyl: CC(C)(C)CC(O)CC=O, CC(C)(C)CC(=O)CC=O + [H][H], 68.4
methoxycarbonyl: COC(=O)CC(O)CC(C)(C)C, COC(=O)CC(=O)CC(C)(C)C + [H][H], 72.1
carbamoyl: CC(C)(C)CC(O)CC(N)=O, CC(C)(C)CC(=O)CC(N)=O + [H][H], 63.4